## Calculated bonds broken and formed (isolated molecules, 298.15 K, bond dissociation enthalpies in kJ/mol, ±2 kJ/mol)

CC(C)(C)CC(O)CO + hydrogen peroxide, OO → CC(C)(C)CC(O)(O)CO + water, O
Broken: C-H in CC(C)(C)CC(O)CO 385.9, O-O in hydrogen peroxide, OO 209.5
Formed: C-O in CC(C)(C)CC(O)(O)CO 405.1, H-O in water, O 496.4
ΔH = 595.4 - 901.5 = -306.1 kJ/mol